**Bond dissociation enthalpies, computed (gas phase, 298.15 K, machine-learned potential, ±0.02 eV)**

**COc1cscc1S(C)(=O)=O**

bond: radicals formed | bond dissociation enthalpy (eV)
- C-O: [CH3] (methyl radical) + CS(=O)(=O)c1cscc1[O] | 2.712
- C-S: COc1cscc1[S](=O)=O + [CH3] (methyl radical) | 3.189
- C-S: COc1[c]csc1 + C[S](=O)=O | 3.726
- C-H: [CH2]Oc1cscc1S(C)(=O)=O + [H] (hydrogen atom) | 4.280
- C-O: C[O] (methoxy radical) + CS(=O)(=O)c1[c]csc1 | 4.509
- C-H: [CH2]S(=O)(=O)c1cscc1OC + [H] (hydrogen atom) | 4.531
- C-H: COc1[c]scc1S(C)(=O)=O + [H] (hydrogen atom) | 5.147
- C-H: COc1cs[c]c1S(C)(=O)=O + [H] (hydrogen atom) | 5.213

**COC(=O)c1cccc(C(=O)CO)c1**

- C-H: COC(=O)c1cccc(C(=O)[CH]O)c1 + [H] (hydrogen atom) | 3.481
- C-C: COC(=O)c1cccc([C]=O)c1 + [CH2]O | 3.611
- C-O: [CH3] (methyl radical) + [O]C(=O)c1cccc(C(=O)CO)c1 | 3.846
- C-O: [CH2]C(=O)c1cccc(C(=O)OC)c1 + [OH] (hydroxyl radical) | 3.907
- C-H: [CH2]OC(=O)c1cccc(C(=O)CO)c1 + [H] (hydrogen atom) | 4.312
- C-C: COC(=O)c1c[c]ccc1 + O=[C]CO | 4.377
- C-O: C[O] (methoxy radical) + O=[C]c1cccc(C(=O)CO)c1 | 4.397
- C-C: CO[C]=O + O=C(CO)c1c[c]ccc1 | 4.675
- O-H: COC(=O)c1cccc(C(=O)C[O])c1 + [H] (hydrogen atom) | 4.752
- C-H: COC(=O)c1cc[c]c(C(=O)CO)c1 + [H] (hydrogen atom) | 4.884
- C-H: COC(=O)c1[c]c(C(=O)CO)ccc1 + [H] (hydrogen atom) | 4.906
- C-H: COC(=O)c1c[c]cc(C(=O)CO)c1 + [H] (hydrogen atom) | 4.910
- C-H: COC(=O)c1[c]ccc(C(=O)CO)c1 + [H] (hydrogen atom) | 4.943